Calculated conformers (isolated molecules, atoms numbered as in the SMILES, hydrogens last, ±0.4 kJ/mol)

C(=C\c1cccc2ccccc12)/c1cnc[nH]1:

| conformer | shape | energy above the lowest (kJ/mol) |
| --- | --- | --- |
| 1 | C1-C2-C3-C4 -36°; C2-C1-C13-C14 173° | 0.0 |
| 2 | C1-C2-C3-C4 -36°; C2-C1-C13-C14 -18° | 4.6 |

CN(CCC#N)C(=O)CCCl:

| conformer | shape | energy above the lowest (kJ/mol) |
| --- | --- | --- |
| 1 | C1-N2-C3-C4 98°; N2-C3-C4-C5 -58°; C1-N2-C7-O8 -174°; N2-C7-C9-C10 -178°; C7-C9-C10-Cl11 180° | 0.0 |
| 2 | C1-N2-C3-C4 93°; N2-C3-C4-C5 -63°; C1-N2-C7-O8 -172°; N2-C7-C9-C10 -119°; C7-C9-C10-Cl11 65° | 1.6 |
| 3 | C1-N2-C3-C4 -101°; N2-C3-C4-C5 58°; C1-N2-C7-O8 179°; N2-C7-C9-C10 -117°; C7-C9-C10-Cl11 68° | 2.1 |
| 4 | C1-N2-C3-C4 97°; N2-C3-C4-C5 -61°; C1-N2-C7-O8 -176°; N2-C7-C9-C10 -158°; C7-C9-C10-Cl11 72° | 3.0 |
| 5 | C1-N2-C3-C4 -93°; N2-C3-C4-C5 176°; C1-N2-C7-O8 172°; N2-C7-C9-C10 -177°; C7-C9-C10-Cl11 180° | 6.5 |

C[S@](=O)C[C@H](O)CCO:

| conformer | shape | energy above the lowest (kJ/mol) |
| --- | --- | --- |
| 1 | C1-S2-C4-C5 162°; S2-C4-C5-O6 -72°; C4-C5-O6-H16 52°; C4-C5-C7-C8 176°; C5-C7-C8-O9 -75°; hydrogen bond O6-H···O3 1.89 Å; hydrogen bond O9-H···O6 1.98 Å | 0.0 |
| 2 | C1-S2-C4-C5 165°; S2-C4-C5-O6 -72°; C4-C5-O6-H16 49°; C4-C5-C7-C8 63°; C5-C7-C8-O9 69°; hydrogen bond O6-H···O3 1.90 Å; hydrogen bond O9-H···O6 1.96 Å | 3.2 |
| 3 | C1-S2-C4-C5 -176°; S2-C4-C5-O6 69°; C4-C5-O6-H16 -171°; C4-C5-C7-C8 -66°; C5-C7-C8-O9 60°; hydrogen bond O9-H···O3 1.85 Å | 8.5 |
| 4 | C1-S2-C4-C5 164°; S2-C4-C5-O6 -73°; C4-C5-O6-H16 51°; C4-C5-C7-C8 179°; C5-C7-C8-O9 175°; hydrogen bond O6-H···O3 1.93 Å | 10.4 |
| 5 | C1-S2-C4-C5 165°; S2-C4-C5-O6 -71°; C4-C5-O6-H16 48°; C4-C5-C7-C8 -68°; C5-C7-C8-O9 74°; hydrogen bond O6-H···O3 1.92 Å | 10.9 |